Relaxed molecules: calculated positions (bohr); atoms in no particular order

{"atoms": ["H", "C", "C", "F", "C", "C", "H", "H", "H", "O", "F", "O", "C", "H", "C", "H", "S", "H", "F"],
 "positions": [[-0.624, -0.306, 5.556], [1.864, -1.849, 1.138], [-2.914, 2.228, -5.342], [-4.298, 3.539, -3.695], [3.008, -3.907, 2.047], [-0.459, 1.319, 4.307], [-0.42, 3.064, 5.388], [-0.019, 2.166, -1.722], [2.735, -5.729, 1.164], [4.43, 0.537, 4.705], [-1.023, 3.723, -6.07], [-2.076, 0.034, -4.349], [-0.542, 0.264, -2.247], [-0.374, -3.639, -1.811], [0.226, -1.828, -1.071], [4.243, -3.747, 3.666], [2.543, 1.088, 2.72], [-1.984, 1.358, 2.93], [-4.318, 1.683, -7.319]]}

Bonds of each atom but hydrogen, with their lengths:
C2: C5 2.524, C15 2.750, S17 3.404
C3: F4 2.519, F11 2.518, O12 2.550, F19 2.485
F4: C3 2.519
C5: C2 2.524, H9 2.043, H16 2.043
C6: H1 2.056, H7 2.053, S17 3.404, H18 2.055
O10: S17 2.794
F11: C3 2.518
O12: C3 2.550, C13 2.612
C13: H8 2.041, O12 2.612, C15 2.520
C15: C2 2.750, C13 2.520, H14 2.046
S17: C2 3.404, C6 3.404, O10 2.794
F19: C3 2.485

Double bonds: C2=C5, O10=S17, C13=C15

C15=C13 E: C2 and O12 on opposite sides

SMILES: C=C(/C=C/OC(F)(F)F)[S@@](C)=O

Atoms in the order of the SMILES: C5, C2, C15, C13, O12, C3, F4, F19, F11, S17, C6, O10

{"atoms": ["C", "H", "H", "H", "H", "H", "H", "H", "C", "C", "O", "O", "B", "O", "C", "H", "H", "C"],
 "positions": [[1.223, -1.45, 1.092], [-2.102, 2.76, -7.517], [1.792, -2.662, -2.951], [-1.806, 5.537, -1.884], [-0.335, -3.496, 6.665], [3.275, -1.572, 1.357], [-1.272, -3.259, -1.691], [0.254, 2.897, 1.838], [0.653, -2.235, 5.383], [0.293, 1.23, 0.65], [-0.019, -2.936, 2.903], [-1.486, 1.542, -6.323], [-1.3, 2.533, -3.96], [-1.972, 5.001, -3.604], [0.348, -1.993, -1.646], [2.69, -2.418, 5.683], [0.096, -0.286, 5.794], [-0.33, 0.806, -1.787]]}

Bonds of each atom but hydrogen, with their lengths:
C1: H6 2.073, C10 2.871, O11 2.652, C15 2.925
C9: H5 2.052, O11 2.663, H16 2.067, H17 2.068
C10: C1 2.871, H8 2.047, C18 2.551
O11: C1 2.652, C9 2.663
O12: H2 1.813, B13 2.569
B13: O12 2.569, O14 2.583, C18 2.940
O14: H4 1.809, B13 2.583
C15: C1 2.925, H3 2.058, H7 2.056, C18 2.883
C18: C10 2.551, B13 2.940, C15 2.883

Double bond: C10=C18

SMILES: CO[C@@H]1C=C(B(O)O)C1

Atoms in the order of the SMILES: C9, O11, C1, C10, C18, B13, O12, O14, C15

{"atoms": ["H", "H", "C", "H", "H", "O", "C", "C", "H", "C", "O", "H", "H", "C", "O", "C", "H", "C", "C", "N", "C", "H", "F", "C", "C", "H"],
 "positions": [[1.708, -4.017, -0.289], [-4.04, 0.563, -3.322], [3.08, 1.966, -1.577], [3.612, 3.95, -1.597], [-2.845, 2.126, -6.001], [0.916, 1.53, -3.063], [-1.052, 3.075, -2.518], [0.315, -3.119, 0.907], [-4.775, 3.806, -3.797], [5.258, 0.13, -2.173], [-0.915, 4.741, -0.98], [6.396, -1.933, 1.179], [-4.721, 0.055, 5.14], [-3.294, -0.805, 3.962], [6.516, -0.366, -3.993], [-1.063, 0.443, 3.361], [-0.751, 2.339, 4.06], [0.756, -0.697, 1.835], [-1.901, -4.401, 1.496], [5.248, -0.722, 0.269], [-3.337, 2.366, -4.023], [-2.27, -6.283, 0.8], [-5.81, -4.437, 3.59], [-3.665, -3.211, 3.015], [3.08, 0.767, 1.127], [3.551, 2.132, 2.594]]}

Bonds of each atom but hydrogen, with their lengths:
C3: H4 2.054, O6 2.661, C10 2.910, C25 2.958
O6: C3 2.661, C7 2.561
C7: O6 2.561, O11 2.272, C21 2.826
C8: H1 2.044, C18 2.631, C19 2.627
C10: C3 2.910, O15 2.267, N20 2.586
O11: C7 2.272
C14: H13 2.040, C16 2.626, C24 2.612
O15: C10 2.267
C16: C14 2.626, H17 2.045, C18 2.634
C18: C8 2.631, C16 2.634, C25 2.836
C19: C8 2.627, H22 2.040, C24 2.614
N20: C10 2.586, H12 1.901, C25 2.766
C21: H2 2.058, H5 2.052, C7 2.826, H9 2.048
F23: C24 2.537
C24: C14 2.612, C19 2.614, F23 2.537
C25: C3 2.958, C18 2.836, N20 2.766, H26 2.058

Double bonds: C7=O11, C10=O15
Aromatic bonds: C8:C18, C8:C19, C14:C16, C14:C24, C16:C18, C19:C24

SMILES: CC(=O)O[C@@H]1C(=O)N[C@@H]1c1ccc(F)cc1

Atoms in the order of the SMILES: C21, C7, O11, O6, C3, C10, O15, N20, C25, C18, C8, C19, C24, F23, C14, C16